# Conformers (computed, isolated molecules, atoms numbered as in the SMILES, hydrogens last, machine-learned potential, ±0.4 kJ/mol)

## CC[C@H]1CCCC[C@H](C(C)C)C1

conformer: shape | relative energy (kJ/mol)
- 1: C1-C2-C3-C4 177°; C7-C8-C9-C10 73° | 0.00
- 2: C1-C2-C3-C4 176°; C7-C8-C9-C10 -60° | 0.18
- 3: C1-C2-C3-C4 70°; C7-C8-C9-C10 73° | 0.19
- 4: C1-C2-C3-C4 71°; C7-C8-C9-C10 -60° | 0.26
- 5: C1-C2-C3-C4 168°; C7-C8-C9-C10 -74° | 2.62

## CC[C@H]1CCCC[C@@H](C(C)C)C1

- 1: C1-C2-C3-C4 71°; C7-C8-C9-C10 -167° | 0.00
- 2: C1-C2-C3-C4 174°; C7-C8-C9-C10 -68° | 0.75
- 3: C1-C2-C3-C4 174°; C7-C8-C9-C10 66° | 1.16
- 4: C1-C2-C3-C4 70°; C7-C8-C9-C10 -72° | 2.21
- 5: C1-C2-C3-C4 -63°; C7-C8-C9-C10 -71° | 3.46

## CP(C)c1ccc(S(=O)(=O)c2cnoc2)c2ccccc12

- 1: C1-P2-C4-C5 3°; C6-C7-S8-O9 -138°; C7-S8-C11-C12 -70° | 0.00
- 2: C1-P2-C4-C5 -105°; C6-C7-S8-O9 -138°; C7-S8-C11-C12 -72° | 0.30

## CC(=O)Oc1ccncc1Cc1ccccc1

- 1: C1-C2-O4-C5 170°; C2-O4-C5-C6 65°; C9-C10-C11-C12 -123°; C10-C11-C12-C13 -149° | 0.00
- 2: C1-C2-O4-C5 -176°; C2-O4-C5-C6 -123°; C9-C10-C11-C12 -133°; C10-C11-C12-C13 43° | 1.37
- 3: C1-C2-O4-C5 -180°; C2-O4-C5-C6 101°; C9-C10-C11-C12 -51°; C10-C11-C12-C13 -55° | 8.02
- 4: C1-C2-O4-C5 180°; C2-O4-C5-C6 87°; C9-C10-C11-C12 -60°; C10-C11-C12-C13 123° | 8.59

## CC#CC(O)(O)Cc1ccc(F)cc1

- 1: C3-C4-O5-H18 175°; C3-C4-O6-H19 58°; C3-C4-C7-C8 -173°; C4-C7-C8-C9 -83° | 0.00
- 2: C3-C4-O5-H18 48°; C3-C4-O6-H19 -177°; C3-C4-C7-C8 55°; C4-C7-C8-C9 -99° | 4.18
- 3: C3-C4-O5-H18 177°; C3-C4-O6-H19 -48°; C3-C4-C7-C8 -55°; C4-C7-C8-C9 -79° | 4.21
- 4: C3-C4-O5-H18 61°; C3-C4-O6-H19 42°; C3-C4-C7-C8 -62°; C4-C7-C8-C9 -86° | 4.33
- 5: C3-C4-O5-H18 174°; C3-C4-O6-H19 -51°; C3-C4-C7-C8 57°; C4-C7-C8-C9 -94° | 6.70

## CS(=O)(=O)CSC(=O)Cc1ccc(F)cc1

- 1: C1-S2-C5-S6 62°; S2-C5-S6-C7 -96°; C5-S6-C7-O8 -6°; S6-C7-C9-C10 -93°; C7-C9-C10-C11 -83° | 0.00
- 2: C1-S2-C5-S6 -64°; S2-C5-S6-C7 100°; C5-S6-C7-O8 -5°; S6-C7-C9-C10 -102°; C7-C9-C10-C11 -74° | 4.50
- 3: C1-S2-C5-S6 -62°; S2-C5-S6-C7 -90°; C5-S6-C7-O8 -10°; S6-C7-C9-C10 -68°; C7-C9-C10-C11 -43° | 7.91
- 4: C1-S2-C5-S6 -61°; S2-C5-S6-C7 -89°; C5-S6-C7-O8 -11°; S6-C7-C9-C10 -63°; C7-C9-C10-C11 132° | 8.02
- 5: C1-S2-C5-S6 171°; S2-C5-S6-C7 -94°; C5-S6-C7-O8 -7°; S6-C7-C9-C10 -74°; C7-C9-C10-C11 137° | 12.00